Enthalpies of homolysis, computed (gas phase, 298.15 K, from a machine-learned potential, ±2 kJ/mol):

Nc1ccc(NC(=S)NC2CCC2)cc1

| bond | radicals formed | enthalpy of homolysis (kJ/mol) |
| --- | --- | --- |
| C-N | [NH]c1ccc(N)cc1 + S=[C]NC1CCC1 | 314 |
| C-N | [NH]C(=S)Nc1ccc(N)cc1 + [CH]1CCC1 | 355 |
| N-H | Nc1ccc([N]C(=S)NC2CCC2)cc1 + hydrogen atom ([H]) | 367 |
| N-H | [NH]c1ccc(NC(=S)NC2CCC2)cc1 + hydrogen atom ([H]) | 376 |
| C-N | Nc1ccc(N[C]=S)cc1 + [NH]C1CCC1 | 381 |
| C-H | Nc1ccc(NC(=S)N[C]2CCC2)cc1 + hydrogen atom ([H]) | 400 |
| C-N | Nc1cc[c]cc1 + [NH]C(=S)NC1CCC1 | 403 |
| N-H | Nc1ccc(NC(=S)[N]C2CCC2)cc1 + hydrogen atom ([H]) | 411 |
| C-H | Nc1ccc(NC(=S)NC2C[CH]C2)cc1 + hydrogen atom ([H]) | 421 |
| C-H | Nc1ccc(NC(=S)NC2[CH]CC2)cc1 + hydrogen atom ([H]) | 421 |
| C-N | amino radical ([NH2]) + S=C(Nc1cc[c]cc1)NC1CCC1 | 439 |
| C-H | Nc1c[c]c(NC(=S)NC2CCC2)cc1 + hydrogen atom ([H]) | 469 |
| C-H | Nc1[c]cc(NC(=S)NC2CCC2)cc1 + hydrogen atom ([H]) | 474 |

Nc1ccc(NC(=S)NS)cc1

| bond | radicals formed | enthalpy of homolysis (kJ/mol) |
| --- | --- | --- |
| N-S | [NH]C(=S)Nc1ccc(N)cc1 + sulfanyl radical ([SH]) | 246 |
| S-H | Nc1ccc(NC(=S)N[S])cc1 + hydrogen atom ([H]) | 294 |
| C-N | Nc1ccc(N[C]=S)cc1 + [NH]S | 305 |
| C-N | [NH]c1ccc(N)cc1 + S=[C]NS | 314 |
| N-H | Nc1ccc(NC(=S)[N]S)cc1 + hydrogen atom ([H]) | 340 |
| N-H | Nc1ccc([N]C(=S)NS)cc1 + hydrogen atom ([H]) | 366 |
| N-H | [NH]c1ccc(NC(=S)NS)cc1 + hydrogen atom ([H]) | 372 |
| C-N | Nc1cc[c]cc1 + [NH]C(=S)NS | 401 |
| C-N | amino radical ([NH2]) + S=C(NS)Nc1cc[c]cc1 | 436 |
| C-H | Nc1c[c]c(NC(=S)NS)cc1 + hydrogen atom ([H]) | 455 |
| C-H | Nc1[c]cc(NC(=S)NS)cc1 + hydrogen atom ([H]) | 474 |

Nc1ccc(NC(=S)N[SiH3])cc1

| bond | radicals formed | enthalpy of homolysis (kJ/mol) |
| --- | --- | --- |
| C-N | [NH]c1ccc(N)cc1 + [SiH3]N[C]=S | 329 |
| N-H | Nc1ccc([N]C(=S)N[SiH3])cc1 + hydrogen atom ([H]) | 366 |
| N-H | [NH]c1ccc(NC(=S)N[SiH3])cc1 + hydrogen atom ([H]) | 380 |
| Si-H | Nc1ccc(NC(=S)N[SiH2])cc1 + hydrogen atom ([H]) | 381 |
| C-N | Nc1cc[c]cc1 + [NH]C(=S)N[SiH3] | 406 |
| N-H | Nc1ccc(NC(=S)[N][SiH3])cc1 + hydrogen atom ([H]) | 411 |
| N-Si | [NH]C(=S)Nc1ccc(N)cc1 + [SiH3] | 412 |
| C-N | Nc1ccc(N[C]=S)cc1 + [NH][SiH3] | 422 |
| C-N | amino radical ([NH2]) + [SiH3]NC(=S)Nc1cc[c]cc1 | 440 |
| C-H | Nc1c[c]c(NC(=S)N[SiH3])cc1 + hydrogen atom ([H]) | 471 |
| C-H | Nc1[c]cc(NC(=S)N[SiH3])cc1 + hydrogen atom ([H]) | 474 |